# Bonds broken and formed, computed (gas phase, 298.15 K, bond dissociation enthalpies in kJ/mol, machine-learned potential, ±2 kJ/mol)

C=CC1CN(C(C)=O)CCO1 + O → C=CO + CC(=O)N1CCOCC1; broken C-C in C=CC1CN(C(C)=O)CCO1 416, O-H in O 496; formed C-O in C=CO 459, C-H in CC(=O)N1CCOCC1 408; ΔH 912 - 867 = 45 kJ/mol